## Bond strengths (computed, isolated molecules, 298.15 K, from a machine-learned potential, ±2 kJ/mol)

### CSCCc1cccc(CO)c1

bond: radicals formed | bond dissociation enthalpy (kJ/mol)
C-S: methyl radical ([CH3]) + OCc1cccc(CC[S])c1 | 309
C-S: C[S] + [CH2]Cc1cccc(CO)c1 | 308
C-C: [CH2]SC + [CH2]c1cccc(CO)c1 | 294
C-C: [CH2]CSC + OCc1c[c]ccc1 | 428
C-C: CSCCc1c[c]ccc1 + [CH2]O | 415
C-O: [CH2]c1cccc(CCSC)c1 + hydroxyl radical ([OH]) | 340
C-H: [CH2]SCCc1cccc(CO)c1 + hydrogen atom ([H]) | 392
C-H: CS[CH]Cc1cccc(CO)c1 + hydrogen atom ([H]) | 390
C-H: CSC[CH]c1cccc(CO)c1 + hydrogen atom ([H]) | 364
C-H: CSCCc1[c]ccc(CO)c1 + hydrogen atom ([H]) | 473
C-H: CSCCc1c[c]cc(CO)c1 + hydrogen atom ([H]) | 471
C-H: CSCCc1cc[c]c(CO)c1 + hydrogen atom ([H]) | 473
C-H: CSCCc1cccc([CH]O)c1 + hydrogen atom ([H]) | 349
O-H: CSCCc1cccc(C[O])c1 + hydrogen atom ([H]) | 439
C-H: CSCCc1[c]c(CO)ccc1 + hydrogen atom ([H]) | 473

### C=CCOC(=O)c1cccc(OC)c1

C-C: vinyl radical ([CH]=C) + [CH2]OC(=O)c1cccc(OC)c1 | 415
C-O: allyl radical ([CH2]C=C) + COc1cccc(C([O])=O)c1 | 309
C-O: C=CC[O] + COc1cccc([C]=O)c1 | 420
C-C: C=CCO[C]=O + COc1c[c]ccc1 | 451
C-O: C=CCOC(=O)c1c[c]ccc1 + methoxy radical (C[O]) | 429
C-O: C=CCOC(=O)c1cccc([O])c1 + methyl radical ([CH3]) | 278
C-H: [CH]=CCOC(=O)c1cccc(OC)c1 + hydrogen atom ([H]) | 465
C-H: C=[C]COC(=O)c1cccc(OC)c1 + hydrogen atom ([H]) | 459
C-H: C=C[CH]OC(=O)c1cccc(OC)c1 + hydrogen atom ([H]) | 350
C-H: C=CCOC(=O)c1[c]ccc(OC)c1 + hydrogen atom ([H]) | 479
C-H: C=CCOC(=O)c1c[c]cc(OC)c1 + hydrogen atom ([H]) | 472
C-H: C=CCOC(=O)c1cc[c]c(OC)c1 + hydrogen atom ([H]) | 474
C-H: [CH2]Oc1cccc(C(=O)OCC=C)c1 + hydrogen atom ([H]) | 410
C-H: C=CCOC(=O)c1[c]c(OC)ccc1 + hydrogen atom ([H]) | 476

### NC(C(=O)O)C(=O)NCCO

C-N: amino radical ([NH2]) + O=C(O)[CH]C(=O)NCCO | 352
C-C: N[CH]C(=O)NCCO + O=[C]O | 344
C-O: NC([C]=O)C(=O)NCCO + hydroxyl radical ([OH]) | 476
C-C: N[CH]C(=O)O + O=[C]NCCO | 305
C-N: NC([C]=O)C(=O)O + [NH]CCO | 434
C-N: [NH]C(=O)C(N)C(=O)O + [CH2]CO | 423
C-C: [CH2]NC(=O)C(N)C(=O)O + [CH2]O | 341
C-O: [CH2]CNC(=O)C(N)C(=O)O + hydroxyl radical ([OH]) | 401
N-H: [NH]C(C(=O)O)C(=O)NCCO + hydrogen atom ([H]) | 426
C-H: N[C](C(=O)O)C(=O)NCCO + hydrogen atom ([H]) | 330
O-H: NC(C([O])=O)C(=O)NCCO + hydrogen atom ([H]) | 477
N-H: NC(C(=O)O)C(=O)[N]CCO + hydrogen atom ([H]) | 471
C-H: NC(C(=O)O)C(=O)N[CH]CO + hydrogen atom ([H]) | 392
C-H: NC(C(=O)O)C(=O)NC[CH]O + hydrogen atom ([H]) | 389
O-H: NC(C(=O)O)C(=O)NCC[O] + hydrogen atom ([H]) | 444